## Enthalpies of isomers, computed (gas phase, 298.15 K)

### C12H15BO4 (±0.012 eV)

isomer: enthalpy above the lowest of these (eV)
C=CO[C@@H](/C=C/c1ccc(OC)cc1)B(O)O: 0.000
C=CO[C@@H](/C=C\c1ccc(OC)cc1)B(O)O: 0.152

### C9H14O4S2 (±0.011 eV)

CS(=O)(=O)[C@@H]1C[C@@H]2SC[C@H]3OC[C@@]23CO1: 0.000
CS(=O)(=O)[C@@H]1C[C@@H]2SC[C@@H]3OC[C@@]32CO1: 0.113
CS(=O)(=O)[C@@H]1C[C@@H]2SC[C@@H]3OC[C@]32CO1: 1.229
CS(=O)(=O)[C@@H]1C[C@@H]2SC[C@H]3OC[C@]23CO1: 2.643

### C16H21NO (±0.012 eV)

C=C[C@@H](CC(C)=O)C[C@H](C=C)c1ccc(N)cc1: 0.000
C=C[C@@H](CC(C)=O)C[C@@H](C=C)c1ccc(N)cc1: 0.025

### C7H10N3O2P (±0.02 eV)

CP(C)c1ncc(O)nc1/C=N/O: 0.000
CP(C)COC(=O)c1ccnnn1: 0.348
C[P@@](C[N+](=O)[O-])c1cccc(N)n1: 0.733
CP(C)c1ccnc([N+](=O)[O-])c1N: 0.936

### C15H15N (±0.011 eV)

Cc1ccc([C@@H]2C[C@H]2c2ccncc2)cc1: 0.000
Cc1ccc([C@@H]2C[C@@H]2c2ccncc2)cc1: 0.042

### C8H16N2O (±0.009 eV)

CC(=O)N[C@H]1CC[C@H](N)CC1: 0.000
CC(=O)N[C@H]1CC[C@@H](N)CC1: 0.015

### C7H9NO2 (±0.009 eV)

CC(=O)[C@@H]1C[C@H](C#N)CO1: 0.000
CC(=O)[C@@H]1C[C@@H](C#N)CO1: 0.017

### C12H14N4O6S2 (±0.015 eV)

C[C@@H]1[C@@H](CO)[C@H](OC(=O)c2cnon2)[C@H]1S(=O)(=O)Nc1cnsc1: 0.000
C[C@@H]1[C@@H](CO)[C@H](OC(=O)c2cnon2)[C@@H]1S(=O)(=O)Nc1cnsc1: 0.082
C[C@@H]1[C@@H](CO)[C@@H](OC(=O)c2cnon2)[C@H]1S(=O)(=O)Nc1cnsc1: 0.118
C[C@@H]1[C@@H](CO)[C@@H](OC(=O)c2cnon2)[C@@H]1S(=O)(=O)Nc1cnsc1: 0.157